Computed enthalpies of isomers (isolated molecules, 298.15 K)

**C8H12O3 (±0.2 kcal/mol)**

{"isomer": "CC/C=C/[C@@H](C=O)OC(C)=O", "delta_h_relative_to_the_lowest_isomer_listed_kcal_per_mol": 0.0}
{"isomer": "CC/C=C\\[C@@H](C=O)OC(C)=O", "delta_h_relative_to_the_lowest_isomer_listed_kcal_per_mol": 1.2}

**C7H9BO3 (±0.5 kcal/mol)**

{"isomer": "O=C[C@H]1C=C[C@@H](B(O)O)C=C1", "delta_h_relative_to_the_lowest_isomer_listed_kcal_per_mol": 0.0}
{"isomer": "OB(O)[C@@H]1C[C@@H]1c1ccco1", "delta_h_relative_to_the_lowest_isomer_listed_kcal_per_mol": 6.5}
{"isomer": "CC(=O)OCBc1ccco1", "delta_h_relative_to_the_lowest_isomer_listed_kcal_per_mol": 63.1}

**C5H6O3S (±0.19 kcal/mol)**

{"isomer": "O=C[C@@H]1C[C@@H](S)OC1=O", "delta_h_relative_to_the_lowest_isomer_listed_kcal_per_mol": 0.0}
{"isomer": "O=C[C@@H]1C[C@H](S)OC1=O", "delta_h_relative_to_the_lowest_isomer_listed_kcal_per_mol": 0.7}